## Bonds broken and formed (calculated, gas phase, 298.15 K, bond dissociation enthalpies in kJ/mol, ±2 kJ/mol)

Cc1ccc(C=CF)cc1 + CCl -> CC(=CF)c1ccc(C)cc1 + Cl; broken C-H in Cc1ccc(C=CF)cc1 443, C-Cl in CCl 350; formed C-C in CC(=CF)c1ccc(C)cc1 401, H-Cl in Cl 431; ΔH 793 - 832 = -39 kJ/mol